## Tautomers, computed (gas phase, 298.15 K, ±0.5 kcal/mol)

tautomer A	tautomer B	ΔH (A to B) (kcal/mol)	ΔG (A to B) (kcal/mol)
COC(O)=C1C=C(Cl)N=N1	COC(=O)c1cc(Cl)n[nH]1	-31.0	-31.2
COC(=O)c1cc(Cl)[nH]n1	COC(=O)c1cc(Cl)n[nH]1	-3.5	-3.5
COC(=O)C1C=C(Cl)N=N1	COC(=O)c1cc(Cl)n[nH]1	-32.6	-32.3